Enthalpies of isomers, calculated (gas phase, 298.15 K)

**C7H13BrN2O2 (±0.2 kcal/mol)**

isomer	relative enthalpy (kcal/mol)
NC[C@@H]1CC[C@@H]2O[C@H](O)N[C@]12Br	0.0
NC[C@@H]1CC[C@H]2O[C@@H](O)N[C@@]12Br	2.7
NC[C@@H]1CC[C@@H]2O[C@H](O)N[C@@]12Br	11.9
NC[C@@H]1CC[C@@H]2O[C@@H](O)N[C@@]12Br	13.4

**C12H15NO2 (±0.2 kcal/mol)**

isomer	relative enthalpy (kcal/mol)
CC(=O)OC/C=N/CCc1ccccc1	0.0
CC(=O)OC/C=N\CCc1ccccc1	3.2

**C7H5NS2 (±0.5 kcal/mol)**

isomer	relative enthalpy (kcal/mol)
N#Cc1c(S)cccc1S	0.0
c1csc(-c2cncs2)c1	2.7

**C9H12FOP (±0.5 kcal/mol)**

isomer	relative enthalpy (kcal/mol)
CP(C)(=O)Cc1ccc(F)cc1	0.0
CP(C)(=O)c1cccc(CF)c1	4.1
OCCC[P@@H]c1ccc(F)cc1	47.4
COc1ccc([P@@H]CCF)cc1	54.2
COC[P@@H]Cc1ccc(F)cc1	56.8

**C9H13N3OS2 (±0.2 kcal/mol)**

isomer	relative enthalpy (kcal/mol)
CO[C@@]12S[C@@H](N(C)C)C[C@@H]1c1nsnc12	0.0
CO[C@@]12S[C@H](N(C)C)C[C@@H]1c1nsnc12	1.2
CO[C@@]12S[C@H](N(C)C)C[C@H]1c1nsnc12	26.8

**C12H8N4O (±0.7 kcal/mol)**

isomer	relative enthalpy (kcal/mol)
N#Cc1cnccc1NC(=O)c1ccncc1	0.0
O=C(c1cnn[nH]1)c1cccc2ncccc12	19.2